Proton affinity by substituent (computed, isolated molecules, 298.15 K, from a machine-learned potential, ±2 kJ/mol)

| substituent | molecule | product | proton affinity (kJ/mol) |
| --- | --- | --- | --- |
| nitro | O=[N+]([O-])c1cc(CO)on1 | O=[N+]([O-])c1cc(CO)o[nH+]1 | 806.9 |
| formyl | O=Cc1cc(CO)on1 | O=Cc1cc(CO)o[nH+]1 | 840.2 |
| carboxy | O=C(O)c1cc(CO)on1 | O=C(O)c1cc(CO)o[nH+]1 | 851.5 |
| chloro | OCc1cc(Cl)no1 | OCc1cc(Cl)[nH+]o1 | 852.3 |
| acetyl | CC(=O)c1cc(CO)on1 | CC(=O)c1cc(CO)o[nH+]1 | 858.4 |
| hydroxy | OCc1cc(O)no1 | OCc1cc(O)[nH+]o1 | 865.4 |
| H | OCc1ccno1 | OCc1cc[nH+]o1 | 865.5 |
| methyl | Cc1cc(CO)on1 | Cc1cc(CO)o[nH+]1 | 889.1 |
| vinyl | C=Cc1cc(CO)on1 | C=Cc1cc(CO)o[nH+]1 | 890.3 |
| methoxy | COc1cc(CO)on1 | COc1cc(CO)o[nH+]1 | 893.7 |
| ethyl | CCc1cc(CO)on1 | CCc1cc(CO)o[nH+]1 | 895.8 |
| hydroxymethyl | OCc1cc(CO)on1 | OCc1cc(CO)o[nH+]1 | 899.0 |
| acetoxy | CC(=O)Oc1cc(CO)on1 | CC(=O)Oc1cc(CO)o[nH+]1 | 899.3 |
| phenyl | OCc1cc(-c2ccccc2)no1 | OCc1cc(-c2ccccc2)[nH+]o1 | 904.2 |
| tert-butyl | CC(C)(C)c1cc(CO)on1 | CC(C)(C)c1cc(CO)o[nH+]1 | 907.1 |
| acetamido | CC(=O)Nc1cc(CO)on1 | CC(=O)Nc1cc(CO)o[nH+]1 | 908.1 |
| amino | Nc1cc(CO)on1 | Nc1cc(CO)o[nH+]1 | 908.8 |
| benzyl | OCc1cc(Cc2ccccc2)no1 | OCc1cc(Cc2ccccc2)[nH+]o1 | 909.8 |
| aminomethyl | NCc1cc(CO)on1 | NCc1cc(CO)o[nH+]1 | 913.5 |
| dimethylamino | CN(C)c1cc(CO)on1 | CN(C)c1cc(CO)o[nH+]1 | 936.3 |

| substituent | molecule | product | proton affinity (kJ/mol) |
| --- | --- | --- | --- |
| nitro | N#CN1CCN([N+](=O)[O-])CC1 | N#CN1CC[NH+]([N+](=O)[O-])CC1 | 784.1 |
| trifluoromethyl | N#CN1CCN(C(F)(F)F)CC1 | N#CN1CC[NH+](C(F)(F)F)CC1 | 812.7 |
| fluoro | N#CN1CCN(F)CC1 | N#CN1CC[NH+](F)CC1 | 823.8 |
| ethynyl | C#CN1CCN(C#N)CC1 | C#C[NH+]1CCN(C#N)CC1 | 836.2 |
| chloro | N#CN1CCN(Cl)CC1 | N#CN1CC[NH+](Cl)CC1 | 843.5 |
| mercapto | N#CN1CCN(S)CC1 | N#CN1CC[NH+](S)CC1 | 853.2 |
| methylthio | CSN1CCN(C#N)CC1 | CS[NH+]1CCN(C#N)CC1 | 875.6 |
| vinyl | C=CN1CCN(C#N)CC1 | C=C[NH+]1CCN(C#N)CC1 | 885.0 |
| amino | N#CN1CCN(N)CC1 | N#CN1CC[NH+](N)CC1 | 888.9 |
| H | N#CN1CCNCC1 | N#CN1CC[NH2+]CC1 | 891.4 |
| acetamido | CC(=O)NN1CCN(C#N)CC1 | CC(=O)N[NH+]1CCN(C#N)CC1 | 898.8 |
| hydroxymethyl | N#CN1CCN(CO)CC1 | N#CN1CC[NH+](CO)CC1 | 901.0 |
| methyl | CN1CCN(C#N)CC1 | C[NH+]1CCN(C#N)CC1 | 911.2 |
| phenyl | N#CN1CCN(c2ccccc2)CC1 | N#CN1CC[NH+](c2ccccc2)CC1 | 912.6 |
| cyclopropyl | N#CN1CCN(C2CC2)CC1 | N#CN1CC[NH+](C2CC2)CC1 | 912.7 |
| ethyl | CCN1CCN(C#N)CC1 | CC[NH+]1CCN(C#N)CC1 | 919.6 |
| aminomethyl | N#CN1CCN(CN)CC1 | N#CN1CC[NH+](CN)CC1 | 927.8 |
| benzyl | N#CN1CCN(Cc2ccccc2)CC1 | N#CN1CC[NH+](Cc2ccccc2)CC1 | 931.4 |
| isopropyl | CC(C)N1CCN(C#N)CC1 | CC(C)[NH+]1CCN(C#N)CC1 | 932.7 |
| tert-butyl | CC(C)(C)N1CCN(C#N)CC1 | CC(C)(C)[NH+]1CCN(C#N)CC1 | 940.9 |

| substituent | molecule | product | proton affinity (kJ/mol) |
| --- | --- | --- | --- |
| nitro | O=C(NCO)OC[N+](=O)[O-] | O=[N+]([O-])COC(=[OH+])NCO | 821.4 |
| fluoro | O=C(NCO)OCF | OCNC(=[OH+])OCF | 823.1 |
| chloro | O=C(NCO)OCCl | OCNC(=[OH+])OCCl | 847.0 |
| methylsulfonyl | CS(=O)(=O)COC(=O)NCO | CS(=O)(=O)COC(=[OH+])NCO | 848.6 |
| hydroxy | O=C(NCO)OCO | OCNC(=[OH+])OCO | 851.3 |
| ethynyl | C#CCOC(=O)NCO | C#CCOC(=[OH+])NCO | 859.9 |
| formyl | O=CCOC(=O)NCO | O=CCOC(=[OH+])NCO | 861.2 |
| carboxy | O=C(O)COC(=O)NCO | O=C(O)COC(=[OH+])NCO | 861.5 |
| cyclopropyl | O=C(NCO)OCC1CC1 | OCNC(=[OH+])OCC1CC1 | 862.9 |
| methylthio | CSCOC(=O)NCO | CSCOC(=[OH+])NCO | 864.3 |
| vinyl | C=CCOC(=O)NCO | C=CCOC(=[OH+])NCO | 868.5 |
| acetyl | CC(=O)COC(=O)NCO | CC(=O)COC(=[OH+])NCO | 869.7 |
| methyl | CCOC(=O)NCO | CCOC(=[OH+])NCO | 870.6 |
| isopropyl | CC(C)COC(=O)NCO | CC(C)COC(=[OH+])NCO | 873.9 |
| tert-butyl | CC(C)(C)COC(=O)NCO | CC(C)(C)COC(=[OH+])NCO | 875.1 |
| methoxycarbonyl | COC(=O)COC(=O)NCO | COC(=O)COC(=[OH+])NCO | 877.9 |
| acetoxy | CC(=O)OCOC(=O)NCO | CC(=O)OCOC(=[OH+])NCO | 881.6 |
| amino | NCOC(=O)NCO | NCOC(=[OH+])NCO | 882.4 |
| hydroxymethyl | O=C(NCO)OCCO | OCCOC(=[OH+])NCO | 893.0 |
| carbamoyl | NC(=O)COC(=O)NCO | NC(=O)COC(=[OH+])NCO | 894.8 |